## Computed conformers (isolated molecules, atoms numbered as in the SMILES, hydrogens last, ±0.4 kJ/mol)

### C=C[C@@H](N)OC/C=C\Cl

| conformer | shape | energy above the lowest (kJ/mol) |
| --- | --- | --- |
| 1 | C1-C2-C3-N4 -129°; C2-C3-N4-H14 67°; C2-C3-O5-C6 172°; C3-O5-C6-C7 -69°; O5-C6-C7-C8 115° | 0.00 |
| 2 | C1-C2-C3-N4 128°; C2-C3-N4-H14 177°; C2-C3-O5-C6 76°; C3-O5-C6-C7 76°; O5-C6-C7-C8 -125° | 0.67 |
| 3 | C1-C2-C3-N4 -111°; C2-C3-N4-H14 179°; C2-C3-O5-C6 80°; C3-O5-C6-C7 -178°; O5-C6-C7-C8 142° | 2.19 |
| 4 | C1-C2-C3-N4 128°; C2-C3-N4-H14 176°; C2-C3-O5-C6 72°; C3-O5-C6-C7 175°; O5-C6-C7-C8 -148° | 3.42 |
| 5 | C1-C2-C3-N4 128°; C2-C3-N4-H14 59°; C2-C3-O5-C6 72°; C3-O5-C6-C7 177°; O5-C6-C7-C8 145° | 3.61 |

### C=C[C@@H](N)OC/C=C\NC(C)=O

| conformer | shape | energy above the lowest (kJ/mol) |
| --- | --- | --- |
| 1 | C1-C2-C3-N4 16°; C2-C3-N4-H17 67°; C2-C3-O5-C6 169°; C3-O5-C6-C7 -68°; O5-C6-C7-C8 -37°; hydrogen bond N9-H···O5 2.07 Å | 0.00 |
| 2 | C1-C2-C3-N4 -107°; C2-C3-N4-H17 35°; C2-C3-O5-C6 83°; C3-O5-C6-C7 73°; O5-C6-C7-C8 21°; hydrogen bond N9-H···O5 2.07 Å | 4.56 |
| 3 | C1-C2-C3-N4 129°; C2-C3-N4-H17 62°; C2-C3-O5-C6 75°; C3-O5-C6-C7 71°; O5-C6-C7-C8 22°; hydrogen bond N9-H···O5 1.99 Å | 5.51 |
| 4 | C1-C2-C3-N4 -4°; C2-C3-N4-H17 -53°; C2-C3-O5-C6 -63°; C3-O5-C6-C7 178°; O5-C6-C7-C8 -4°; hydrogen bond N9-H···O5 1.99 Å | 13.10 |

### C=C[C@@H](N)OC/C=C/[S@@](C)=O

| conformer | shape | energy above the lowest (kJ/mol) |
| --- | --- | --- |
| 1 | C1-C2-C3-N4 14°; C2-C3-N4-H16 58°; C2-C3-O5-C6 -64°; C3-O5-C6-C7 173°; O5-C6-C7-C8 -3° | 0.00 |
| 2 | C1-C2-C3-N4 21°; C2-C3-N4-H16 179°; C2-C3-O5-C6 83°; C3-O5-C6-C7 180°; O5-C6-C7-C8 1° | 1.45 |
| 3 | C1-C2-C3-N4 13°; C2-C3-N4-H16 41°; C2-C3-O5-C6 167°; C3-O5-C6-C7 177°; O5-C6-C7-C8 -3° | 1.74 |
| 4 | C1-C2-C3-N4 127°; C2-C3-N4-H16 58°; C2-C3-O5-C6 72°; C3-O5-C6-C7 -178°; O5-C6-C7-C8 -128° | 4.67 |
| 5 | C1-C2-C3-N4 125°; C2-C3-N4-H16 176°; C2-C3-O5-C6 71°; C3-O5-C6-C7 176°; O5-C6-C7-C8 0° | 5.64 |

### C=C[C@@H](N)OC/C=C/[S@](C)=O

| conformer | shape | energy above the lowest (kJ/mol) |
| --- | --- | --- |
| 1 | C1-C2-C3-N4 126°; C2-C3-N4-H16 177°; C2-C3-O5-C6 72°; C3-O5-C6-C7 177°; O5-C6-C7-C8 1° | 0.00 |
| 2 | C1-C2-C3-N4 15°; C2-C3-N4-H16 -81°; C2-C3-O5-C6 168°; C3-O5-C6-C7 177°; O5-C6-C7-C8 0° | 4.00 |
| 3 | C1-C2-C3-N4 -110°; C2-C3-N4-H16 179°; C2-C3-O5-C6 80°; C3-O5-C6-C7 -179°; O5-C6-C7-C8 127° | 5.61 |
| 4 | C1-C2-C3-N4 -119°; C2-C3-N4-H16 178°; C2-C3-O5-C6 104°; C3-O5-C6-C7 -71°; O5-C6-C7-C8 118° | 8.37 |

### C=C[C@@H](N)OC/C=C/[Si](C)(C)C

| conformer | shape | energy above the lowest (kJ/mol) |
| --- | --- | --- |
| 1 | C1-C2-C3-N4 -113°; C2-C3-N4-H17 60°; C2-C3-O5-C6 81°; C3-O5-C6-C7 -170°; O5-C6-C7-C8 3° | 0.00 |
| 2 | C1-C2-C3-N4 126°; C2-C3-N4-H17 59°; C2-C3-O5-C6 75°; C3-O5-C6-C7 80°; O5-C6-C7-C8 6° | 1.98 |
| 3 | C1-C2-C3-N4 19°; C2-C3-N4-H17 66°; C2-C3-O5-C6 160°; C3-O5-C6-C7 -81°; O5-C6-C7-C8 -6° | 2.28 |
| 4 | C1-C2-C3-N4 -115°; C2-C3-N4-H17 60°; C2-C3-O5-C6 104°; C3-O5-C6-C7 -66°; O5-C6-C7-C8 121° | 4.53 |
| 5 | C1-C2-C3-N4 128°; C2-C3-N4-H17 58°; C2-C3-O5-C6 73°; C3-O5-C6-C7 174°; O5-C6-C7-C8 133° | 8.42 |